Distorted molecules, computed positions (nm) and forces (kJ/mol/nm, ±9). Atoms in the order of the SMILES, hydrogens last

## C#CCC/C(O)=C/CC#N

Energy above the relaxed shape: 501.0 kJ/mol

atom	x (nm)	y (nm)	z (nm)	Fx (kJ/mol/nm)	Fy (kJ/mol/nm)	Fz (kJ/mol/nm)
C1	0.3502	-0.0532	-0.0412	767	-241	-20
C2	0.2792	0.0091	0.0371	1369	-2242	-2333
C3	0.1745	0.0565	0.1179	-533	4144	3214
C4	0.0505	-0.0185	0.1408	-3435	-3963	-1660
C5	-0.0468	-0.0342	0.0137	10186	-3545	49
O6	0.0243	-0.1069	-0.1003	-11635	207	63
C7	-0.1642	0.0027	0.0104	-1124	-721	-4056
C8	-0.2375	-0.0052	-0.1079	-3779	-4591	-2744
C9	-0.3005	0.1072	-0.1525	-5098	14137	-5297
N10	-0.3481	0.2269	-0.2010	3874	-10207	4158
H11	0.4259	-0.1104	-0.1032	-1465	1213	1141
H12	0.1411	0.1601	0.0865	675	-815	129
H13	0.2143	0.0729	0.2245	-169	-27	-1380
H14	0.0752	-0.1246	0.1731	-211	1005	-377
H15	-0.0295	0.0117	0.2112	1328	780	311
H16	0.1033	-0.0907	-0.0796	9941	1624	2082
H17	-0.2094	0.0364	0.0855	-3136	2852	5946
H18	-0.3375	-0.0708	-0.0980	1897	476	243
H19	-0.1928	-0.0503	-0.1974	550	-83	527

Bond to hydrogen, length, relaxed length, force on H away from its neighbour:
C1–H11 0.1133 0.1063 -2215
C3–H12 0.1133 0.1090 -980
C3–H13 0.1150 0.1090 -1342
C4–H14 0.1136 0.1093 -1091
C4–H15 0.1108 0.1087 -549
O6–H16 0.0833 0.0964 10266
C7–H17 0.0939 0.1080 7288
C8–H18 0.1200 0.1091 -1821
C8–H19 0.1097 0.1087 -172

## OCC/C=C\C=N\c1ccc(Cl)cc1

Energy above the relaxed shape: 556.7 kJ/mol

atom	x (nm)	y (nm)	z (nm)	Fx (kJ/mol/nm)	Fy (kJ/mol/nm)	Fz (kJ/mol/nm)
O1	0.0871	0.2209	-0.1566	1210	-1859	-602
C2	0.2090	0.1495	-0.2333	-4160	7739	1070
C3	0.2491	0.0454	-0.1571	-1359	-431	5225
C4	0.3004	0.0757	-0.0260	-234	1568	7214
C5	0.2343	0.0639	0.1075	1004	-532	-8262
C6	0.1110	0.0049	0.1233	-5684	-748	-2457
N7	0.0102	0.0134	0.0328	1937	827	92
C8	-0.1159	-0.0487	0.0474	155	3082	302
C9	-0.2414	0.0210	0.0152	7346	2249	-1385
C10	-0.3532	-0.0333	0.0370	-8309	2481	-1219
C11	-0.3682	-0.1538	0.0994	-8645	2028	-1498
Cl12	-0.5334	-0.2190	0.1297	909	516	-285
C13	-0.2701	-0.2165	0.1353	10726	-7392	4523
C14	-0.1313	-0.1593	0.1139	-2223	-5191	1704
H15	0.0492	0.1518	-0.0920	792	924	-1247
H16	0.1775	0.1327	-0.3277	-1381	-1304	-2762
H17	0.2753	0.2351	-0.2497	406	-328	703
H18	0.3250	0.0125	-0.2006	6393	-3596	-3926
H19	0.1814	-0.0285	-0.1425	-2354	-2135	-154
H20	0.4018	0.1187	-0.0058	-773	-386	-915
H21	0.2814	0.0838	0.1912	2718	1022	3513
H22	0.0787	-0.0484	0.2090	371	-379	1380
H23	-0.2233	0.1184	-0.0269	-504	225	-235
H24	-0.4531	0.0339	0.0039	2563	-2078	1036
H25	-0.2626	-0.3260	0.1945	-758	3091	-1714
H26	-0.0515	-0.2281	0.1444	-144	608	-101

Bond to hydrogen, length, relaxed length, force on H away from its neighbour:
O1–H15 0.1019 0.0970 -1712
C2–H16 0.1009 0.1094 3232
C2–H17 0.1095 0.1092 -116
C3–H18 0.0935 0.1092 8285
C3–H19 0.1013 0.1090 3109
C4–H20 0.1120 0.1084 -1013
C5–H21 0.0981 0.1083 4510
C6–H22 0.1060 0.1095 1194
C9–H23 0.1076 0.1081 211
C10–H24 0.1249 0.1080 -3444
C13–H25 0.1247 0.1079 -3573
C14–H26 0.1097 0.1081 -514

## CCOC(=O)CCN

Energy above the relaxed shape: 280.9 kJ/mol

atom	x (nm)	y (nm)	z (nm)	Fx (kJ/mol/nm)	Fy (kJ/mol/nm)	Fz (kJ/mol/nm)
C1	-0.1977	-0.0608	0.2681	3775	3574	2590
C2	-0.0967	-0.1047	0.1733	1618	38	-1780
O3	-0.0640	0.0049	0.0866	-2574	3026	1051
C4	0.0322	0.0046	0.0022	1418	-4406	-1508
O5	0.0916	-0.1028	-0.0170	249	1403	128
C6	0.0525	0.1235	-0.0860	-6213	-1253	3039
C7	0.1466	0.1006	-0.1798	4418	2169	-7590
N8	0.1078	0.0126	-0.2842	-2013	-6457	1031
H9	-0.2164	-0.1345	0.3352	-671	-2145	1928
H10	-0.1678	0.0378	0.3322	-268	-2292	-1495
H11	-0.2783	-0.0340	0.2200	-4361	1190	-2302
H12	-0.0009	-0.1181	0.2195	243	-1374	360
H13	-0.1343	-0.1837	0.1047	620	17	850
H14	-0.0503	0.1458	-0.1219	591	-223	-351
H15	0.0667	0.1986	-0.0214	1129	3081	2077
H16	0.2419	0.0766	-0.1406	1063	14	609
H17	0.1566	0.1905	-0.2613	271	-741	2767
H18	0.1658	0.0017	-0.3622	1267	978	-1099
H19	0.1135	-0.0980	-0.2530	-568	3400	-307

Bond to hydrogen, length, relaxed length, force on H away from its neighbour:
C1–H9 0.1014 0.1088 2958
C1–H10 0.1213 0.1088 -2718
C1–H11 0.0976 0.1088 5062
C2–H12 0.1072 0.1087 544
C2–H13 0.1112 0.1089 -746
C6–H14 0.1111 0.1090 -478
C6–H15 0.1001 0.1092 3813
C7–H16 0.1058 0.1095 1180
C7–H17 0.1218 0.1089 -2377
N8–H18 0.0978 0.1011 1519
N8–H19 0.1151 0.1011 -3380

## C=C[C@@H](O/C=C/C1CC1)[S@@](C)=O

Energy above the relaxed shape: 33.9 kJ/mol

atom	x (nm)	y (nm)	z (nm)	Fx (kJ/mol/nm)	Fy (kJ/mol/nm)	Fz (kJ/mol/nm)
C1	-0.1428	-0.1921	0.2830	12	-3	50
C2	-0.1737	-0.1903	0.1537	-6	7	-20
C3	-0.1110	-0.0994	0.0540	-71	-36	-34
O4	-0.0091	-0.0231	0.1121	-79	54	-222
C5	0.0253	0.0949	0.0517	1553	-386	2893
C6	-0.0101	0.1487	-0.0590	-3864	-1995	-4307
C7	0.0293	0.2735	-0.1183	811	1160	68
C8	0.1661	0.3270	-0.0869	108	318	-132
C9	0.1352	0.2768	-0.2254	36	-142	97
S10	-0.0445	-0.1971	-0.0899	-42	-2	-9
C11	0.0650	-0.3021	0.0055	17	-10	-24
O12	-0.1584	-0.2805	-0.1360	29	16	9
H13	-0.0689	-0.1248	0.3241	-9	-11	-6
H14	-0.1922	-0.2608	0.3502	8	15	-13
H15	-0.2476	-0.2576	0.1122	2	-1	-8
H16	-0.1871	-0.0361	0.0074	1	-5	-21
H17	0.0958	0.1483	0.1137	98	-132	281
H18	-0.0865	0.0877	-0.1268	1492	1194	1363
H19	-0.0483	0.3482	-0.1292	-49	-58	21
H20	0.2316	0.2666	-0.0259	-44	-3	2
H21	0.1763	0.4334	-0.0728	48	3	-17
H22	0.1252	0.3489	-0.3049	-42	5	7
H23	0.1783	0.1820	-0.2541	-4	9	-8
H24	0.0056	-0.3662	0.0701	-13	-6	16
H25	0.1214	-0.3614	-0.0661	-4	2	2
H26	0.1319	-0.2390	0.0636	12	8	10

Bond to hydrogen, length, relaxed length, force on H away from its neighbour:
C1–H13 0.1081 0.1081 -15
C1–H14 0.1081 0.1081 -21
C2–H15 0.1082 0.1082 2
C3–H16 0.1094 0.1094 5
C5–H17 0.1080 0.1080 160
C6–H18 0.1190 0.1081 -2347
C7–H19 0.1083 0.1083 -7
C8–H20 0.1080 0.1080 -24
C8–H21 0.1078 0.1078 5
C9–H22 0.1078 0.1078 2
C9–H23 0.1080 0.1080 -7
C11–H24 0.1087 0.1087 20
C11–H25 0.1087 0.1087 -4
C11–H26 0.1088 0.1088 17

## C#CC[C@@H](O)/C=C/C(=O)CC(C)=O

Energy above the relaxed shape: 112.6 kJ/mol

atom	x (nm)	y (nm)	z (nm)	Fx (kJ/mol/nm)	Fy (kJ/mol/nm)	Fz (kJ/mol/nm)
C1	-0.1713	-0.0244	-0.4835	21	-9	41
C2	-0.1316	-0.0424	-0.3710	-20	-1	-57
C3	-0.0820	-0.0540	-0.2342	-7	0	-9
C4	-0.0078	0.0742	-0.1931	4	-2	-25
O5	-0.0916	0.1869	-0.2030	8	-11	18
C6	0.0415	0.0608	-0.0529	-40	37	14
C7	0.0024	0.1393	0.0480	-7	-37	-7
C8	0.0454	0.1193	0.1876	227	-75	122
O9	-0.0065	0.1816	0.2782	-67	22	-22
C10	0.1532	0.0158	0.2183	80	893	325
C11	0.0909	-0.1228	0.2270	-1147	10617	12742
C12	0.0191	-0.1549	0.3549	-200	287	731
O13	0.0975	-0.1914	0.1457	1159	-11752	-13893
H14	-0.2066	-0.0122	-0.5830	1	2	13
H15	-0.1654	-0.0695	-0.1657	-3	4	5
H16	-0.0151	-0.1398	-0.2255	5	1	-4
H17	0.0791	0.0853	-0.2592	-7	3	1
H18	-0.1289	0.1874	-0.2916	1	-2	-11
H19	0.1097	-0.0217	-0.0358	14	14	-7
H20	-0.0683	0.2194	0.0319	-8	11	-15
H21	0.2303	0.0144	0.1417	5	-36	-7
H22	0.1958	0.0432	0.3146	26	75	-18
H23	0.0927	-0.1664	0.4345	-28	-2	36
H24	-0.0459	-0.0721	0.3833	-18	-31	62
H25	-0.0375	-0.2468	0.3441	1	-6	-32

Bond to hydrogen, length, relaxed length, force on H away from its neighbour:
C1–H14 0.1063 0.1063 -12
C3–H15 0.1090 0.1090 5
C3–H16 0.1091 0.1091 2
C4–H17 0.1097 0.1097 -6
O5–H18 0.0961 0.0961 10
C6–H19 0.1084 0.1084 -3
C7–H20 0.1080 0.1080 16
C10–H21 0.1087 0.1087 9
C10–H22 0.1088 0.1088 13
C12–H23 0.1090 0.1090 8
C12–H24 0.1090 0.1090 3
C12–H25 0.1085 0.1085 8

## C=CC/N=C\C1CCC1

Energy above the relaxed shape: 101.1 kJ/mol

atom	x (nm)	y (nm)	z (nm)	Fx (kJ/mol/nm)	Fy (kJ/mol/nm)	Fz (kJ/mol/nm)
C1	-0.2230	-0.0707	-0.1817	-810	-1933	-3390
C2	-0.1824	0.0558	-0.1870	-55	-129	-396
C3	-0.1482	0.1412	-0.0682	8	-9	38
N4	-0.1771	0.0747	0.0574	5	-28	35
C5	-0.0797	0.0292	0.1255	0	16	-10
C6	0.0666	0.0332	0.0926	18	2	4
C7	0.1192	-0.0546	-0.0243	4	-14	3
C8	0.2446	-0.0838	0.0608	32	11	-10
C9	0.1641	-0.0421	0.1857	-26	-2	-17
H10	-0.2522	-0.1418	-0.2992	956	2330	3871
H11	-0.2361	-0.1214	-0.0871	-84	-217	-165
H12	-0.1715	0.1048	-0.2831	5	6	34
H13	-0.2096	0.2315	-0.0723	-8	-15	-3
H14	-0.0438	0.1735	-0.0774	-13	-14	-10
H15	-0.1059	-0.0212	0.2186	-8	-3	-1
H16	0.1001	0.1362	0.0787	-5	1	6
H17	0.1318	-0.0071	-0.1213	0	0	-4
H18	0.0573	-0.1434	-0.0365	-3	0	-2
H19	0.2856	-0.1844	0.0580	-6	8	-2
H20	0.3241	-0.0124	0.0395	-17	-15	7
H21	0.1145	-0.1281	0.2309	1	2	1
H22	0.2148	0.0147	0.2633	7	4	14

Bond to hydrogen, length, relaxed length, force on H away from its neighbour:
C1–H10 0.1404 0.1080 -4618
C1–H11 0.1081 0.1081 -32
C2–H12 0.1084 0.1084 -27
C3–H13 0.1093 0.1093 -8
C3–H14 0.1097 0.1097 -16
C5–H15 0.1091 0.1091 2
C6–H16 0.1092 0.1092 -1
C7–H17 0.1087 0.1087 4
C7–H18 0.1089 0.1089 2
C8–H19 0.1087 0.1087 -10
C8–H20 0.1090 0.1090 -24
C9–H21 0.1091 0.1091 -2
C9–H22 0.1087 0.1087 15